Computed bond strengths of CCc1cccc(NCCN)c1 (gas phase, 298.15 K, ±2 kJ/mol):

bond: radicals formed | bond dissociation enthalpy (kJ/mol)
- C-N: CCc1cccc([NH])c1 + [CH2]CN | 313.9
- C-C: [CH2]Nc1cccc(CC)c1 + [CH2]N | 315.1
- C-C: methyl radical, [CH3] + [CH2]c1cccc(NCCN)c1 | 323.4
- C-N: [CH2]CNc1cccc(CC)c1 + amino radical, [NH2] | 367.1
- N-H: CCc1cccc([N]CCN)c1 + hydrogen atom, [H] | 371.0
- C-H: C[CH]c1cccc(NCCN)c1 + hydrogen atom, [H] | 371.8
- C-H: CCc1cccc(N[CH]CN)c1 + hydrogen atom, [H] | 376.3
- C-H: CCc1cccc(NC[CH]N)c1 + hydrogen atom, [H] | 386.0
- N-H: CCc1cccc(NCC[NH])c1 + hydrogen atom, [H] | 419.8
- C-N: CCc1c[c]ccc1 + [NH]CCN | 422.1
- C-C: ethyl radical, [CH2]C + NCCNc1c[c]ccc1 | 425.2
- C-H: [CH2]Cc1cccc(NCCN)c1 + hydrogen atom, [H] | 425.3
- C-H: CCc1c[c]cc(NCCN)c1 + hydrogen atom, [H] | 468.8
- C-H: CCc1[c]c(NCCN)ccc1 + hydrogen atom, [H] | 470.3
- C-H: CCc1cc[c]c(NCCN)c1 + hydrogen atom, [H] | 472.0
- C-H: CCc1[c]ccc(NCCN)c1 + hydrogen atom, [H] | 474.8